## Computed geometry and vibrations (gas phase, Å, at the energy minimum)

### NS(=O)(=O)[C@@H]1C[C@@H](/C=C(/F)c2cnn[nH]2)C[C@@H]1Br, C9H12BrFN4O2S

Vibrational wavenumbers, cm⁻¹: 14, 21, 46, 56, 73, 90, 114, 136, 187, 198, 212, 220, 248, 276, 291, 353, 392, 402, 430, 453, 498, 508, 540, 551, 553, 614, 624, 631, 664, 709, 723, 724, 797, 846, 860, 882, 897, 937, 964, 990, 996, 1004, 1037, 1084, 1093, 1095, 1117, 1127, 1145, 1157, 1168, 1179, 1213, 1230, 1238, 1268, 1274, 1292, 1311, 1317, 1339, 1348, 1365, 1374, 1406, 1414, 1451, 1487, 1501, 1582, 1606, 1737, 3027, 3037, 3078, 3095, 3127, 3132, 3161, 3169, 3283, 3537, 3656, 3660
Zero-point energy: 141.0 kcal/mol
Entropy at 298.15 K (vibrations below 60 cm^-1 counted as 60): 565.7 J/(mol K)
Rotational constants (GHz): 0.502, 0.159, 0.150

30
C9H12BrFN4O2S
H -1.15 -1.76 1.26
H 2.72 -0.65 -0.64
C 1.84 -2.13 0.48
H 1.75 1.73 1.37
N -0.93 -3.52 2.43
N 1.10 -3.92 1.98
H 0.41 2.04 -2.07
N -3.00 1.64 -1.08
F 2.89 -2.96 0.24
C 0.22 2.45 -0.02
S -1.82 2.33 -1.98
H 0.48 3.49 -0.18
C -0.29 1.76 -1.27
H 1.97 -4.43 2.00
N 0.04 -4.36 2.66
C 1.38 1.54 0.37
O -1.92 1.71 -3.27
C 0.83 -2.78 1.30
H 2.19 1.72 -0.34
C -0.18 0.25 -1.01
C -0.49 -2.54 1.60
H -3.37 2.26 -0.38
H -1.16 -0.16 -0.74
C 0.81 0.13 0.18
Br -1.08 2.49 1.44
O -1.83 3.74 -1.83
H 0.17 -0.27 -1.89
H -3.69 1.21 -1.67
H 0.25 -0.12 1.08
C 1.87 -0.90 -0.03

### NS(=O)(=O)[C@@H]1C[C@@H](/C=C(/F)c2cnn[nH]2)C[C@H]1Br, C9H12BrFN4O2S

Vibrational wavenumbers, cm⁻¹: 14, 39, 54, 58, 69, 91, 108, 150, 181, 196, 206, 217, 236, 273, 294, 342, 388, 393, 419, 448, 478, 511, 542, 551, 570, 614, 625, 634, 701, 711, 725, 742, 788, 851, 884, 897, 905, 922, 943, 987, 991, 1027, 1066, 1075, 1088, 1100, 1104, 1141, 1148, 1160, 1165, 1190, 1200, 1214, 1242, 1258, 1274, 1280, 1301, 1318, 1351, 1360, 1370, 1383, 1403, 1421, 1450, 1487, 1504, 1594, 1601, 1736, 3050, 3055, 3088, 3113, 3117, 3120, 3131, 3173, 3270, 3535, 3648, 3663
Zero-point energy: 141.1 kcal/mol
Entropy at 298.15 K (vibrations below 60 cm^-1 counted as 60): 567.6 J/(mol K)
Rotational constants (GHz): 0.496, 0.162, 0.130

30
C9H12BrFN4O2S
H -0.31 0.84 -0.38
S -0.70 -2.08 -1.71
H 2.61 0.95 -1.23
H 2.21 1.82 1.06
C 0.75 0.69 -0.18
H 2.01 -0.96 0.43
C 0.36 1.93 1.96
N -1.73 2.30 3.16
N -3.20 1.07 2.24
N -3.01 1.93 3.20
C -1.06 1.67 2.16
H -1.96 0.20 0.74
C 1.54 0.96 -1.46
F 0.86 2.69 2.96
N -0.76 -3.39 -0.73
H 0.30 -1.27 0.74
O -0.71 -2.51 -3.07
H 0.33 -0.03 -2.96
H -0.73 -4.25 -1.25
H 1.30 1.91 -1.93
H -1.37 2.95 3.83
H 1.61 -2.24 -1.53
C 1.17 1.53 0.98
C -2.02 0.88 1.58
C 1.19 -0.24 -2.34
H -1.55 -3.34 -0.10
C 0.92 -1.41 -1.37
C 1.00 -0.81 0.04
Br 2.61 -0.65 -3.61
O -1.67 -1.14 -1.22

### NS(=O)(=O)[C@@H]1C[C@@H](/C=C(\F)c2cnn[nH]2)C[C@H]1Br, C9H12BrFN4O2S

Vibrational wavenumbers, cm⁻¹: 20, 25, 36, 51, 58, 84, 91, 146, 178, 192, 205, 222, 229, 270, 291, 320, 367, 399, 418, 441, 488, 504, 534, 588, 614, 619, 638, 692, 699, 723, 739, 766, 793, 844, 850, 867, 905, 916, 946, 973, 984, 997, 1007, 1076, 1081, 1087, 1092, 1099, 1126, 1152, 1173, 1194, 1213, 1229, 1236, 1249, 1276, 1294, 1302, 1326, 1343, 1352, 1360, 1372, 1394, 1404, 1460, 1486, 1493, 1592, 1608, 1748, 3071, 3074, 3113, 3115, 3128, 3132, 3152, 3175, 3279, 3540, 3654, 3665
Zero-point energy: 141.0 kcal/mol
Entropy at 298.15 K (vibrations below 60 cm^-1 counted as 60): 572.3 J/(mol K)
Rotational constants (GHz): 0.488, 0.149, 0.121

30
C9H12BrFN4O2S
C 0.63 0.81 1.49
C -0.92 0.92 -0.44
H 3.25 -1.84 -2.38
C 0.82 -2.20 -0.52
C 2.79 -2.77 -2.12
H -0.77 -0.74 0.95
C 1.71 -3.03 -1.31
H 1.63 -0.35 -0.94
N 1.58 -4.37 -1.37
N -3.54 2.54 0.50
H -3.94 3.47 0.55
O -2.37 1.15 2.17
H 0.90 -4.95 -0.90
H -1.02 3.12 -0.35
Br 1.83 2.78 -0.24
C 0.85 -0.87 -0.39
F -0.12 -2.93 0.12
N 2.51 -4.92 -2.16
H 0.15 0.69 2.45
H -1.92 0.56 -0.63
C -0.10 -0.07 0.44
S -2.24 2.39 1.48
H 0.50 2.99 1.83
O -2.05 3.62 2.18
C 0.44 2.26 1.04
C -0.90 2.26 0.30
H -4.22 1.82 0.67
N 3.25 -3.95 -2.62
H -0.43 1.06 -1.40
H 1.68 0.56 1.60

### NN[C@@H]1CCCN(C(N)=O)[C@@H]([N+](=O)[O-])NC1, C7H16N6O3

Vibrational wavenumbers, cm⁻¹: 34, 56, 62, 74, 98, 120, 138, 169, 192, 233, 264, 298, 311, 340, 367, 388, 413, 423, 439, 463, 478, 492, 540, 611, 620, 631, 649, 742, 774, 776, 802, 805, 869, 876, 897, 921, 952, 969, 996, 1028, 1080, 1092, 1098, 1121, 1135, 1158, 1173, 1198, 1228, 1258, 1301, 1304, 1313, 1332, 1341, 1348, 1353, 1377, 1394, 1395, 1402, 1409, 1433, 1467, 1485, 1490, 1495, 1502, 1507, 1517, 1621, 1634, 1672, 1769, 3018, 3027, 3035, 3036, 3047, 3073, 3084, 3085, 3109, 3132, 3457, 3471, 3565, 3585, 3596, 3715
Zero-point energy: 169.8 kcal/mol
Entropy at 298.15 K (vibrations below 60 cm^-1 counted as 60): 526.0 J/(mol K)
Rotational constants (GHz): 0.752, 0.397, 0.321

32
C7H16N6O3
N 0.93 1.09 0.40
C -1.59 -0.05 -0.42
O 2.88 1.24 2.17
N 1.26 -1.24 0.67
H -1.82 -3.05 -2.85
H -2.41 -1.54 -2.67
H -2.20 0.58 1.55
C 0.38 -1.73 -0.40
N -1.84 -2.48 -0.95
N 2.93 0.23 1.50
H 0.66 -1.32 -1.37
H -1.03 0.37 -1.26
O 2.17 2.20 -1.16
H -0.08 1.94 2.03
H -1.32 -1.76 0.89
H -0.10 3.39 0.62
H -1.90 1.88 0.43
N 0.38 3.26 -0.25
H -2.63 -0.10 -0.73
C -0.14 1.06 1.39
H -2.82 -2.45 -0.69
C -1.11 -1.49 -0.15
N -1.70 -2.19 -2.35
O 3.75 -0.67 1.60
H 0.51 -2.81 -0.45
H 2.45 0.09 -0.53
H 2.00 -1.89 0.85
C -1.53 0.91 0.77
C 1.86 0.03 0.39
H 0.74 4.09 -0.67
C 1.24 2.19 -0.38
H 0.07 0.20 2.02

### CO/C(CS)=N/Cc1ccccc1, C10H13NOS

Vibrational wavenumbers, cm⁻¹: 36, 47, 61, 96, 117, 184, 200, 208, 216, 256, 294, 346, 371, 408, 467, 490, 577, 620, 627, 689, 712, 753, 758, 797, 824, 838, 864, 926, 991, 995, 1007, 1010, 1019, 1049, 1076, 1097, 1110, 1173, 1184, 1197, 1202, 1225, 1226, 1249, 1276, 1325, 1349, 1352, 1374, 1464, 1481, 1486, 1490, 1508, 1518, 1532, 1631, 1652, 1718, 2700, 3021, 3056, 3073, 3091, 3134, 3155, 3167, 3169, 3182, 3190, 3198, 3208
Zero-point energy: 133.1 kcal/mol
Entropy at 298.15 K (vibrations below 60 cm^-1 counted as 60): 477.4 J/(mol K)
Rotational constants (GHz): 1.125, 0.487, 0.427

26
C10H13NOS
C -1.27 1.07 -0.25
H -1.49 1.62 0.67
C 2.37 2.16 -0.12
C 0.78 0.39 -1.55
C 1.01 2.07 0.15
C -1.41 -1.01 0.84
C -2.52 -2.82 -0.17
H -3.43 -2.25 -0.35
O -1.81 -2.29 0.95
C 0.20 1.18 -0.56
H -1.05 -1.07 2.93
C 2.14 0.48 -1.82
C 2.94 1.36 -1.10
H -1.90 -2.78 -1.06
H 0.16 -0.31 -2.10
H 4.00 1.42 -1.31
H 2.57 -0.15 -2.59
H 2.99 2.84 0.45
H -0.56 0.45 2.17
H 0.57 2.68 0.93
N -1.72 -0.32 -0.17
H 1.53 -0.50 1.00
H -1.85 1.54 -1.04
C -0.60 -0.63 2.04
S 1.09 -1.30 1.98
H -2.75 -3.84 0.09

### CO/C(CS)=N\Cc1ccccc1, C10H13NOS

Vibrational wavenumbers, cm⁻¹: 14, 35, 47, 84, 120, 149, 188, 218, 248, 253, 316, 348, 374, 411, 451, 508, 564, 629, 642, 676, 710, 743, 763, 802, 820, 836, 858, 929, 985, 988, 999, 1004, 1020, 1050, 1070, 1101, 1126, 1165, 1172, 1179, 1197, 1218, 1232, 1256, 1267, 1329, 1336, 1358, 1366, 1473, 1483, 1488, 1512, 1512, 1521, 1532, 1633, 1653, 1723, 2698, 3040, 3048, 3098, 3101, 3122, 3158, 3167, 3174, 3179, 3189, 3196, 3206
Zero-point energy: 133.0 kcal/mol
Entropy at 298.15 K (vibrations below 60 cm^-1 counted as 60): 479.8 J/(mol K)
Rotational constants (GHz): 1.083, 0.423, 0.399

26
C10H13NOS
H -3.04 1.09 1.91
C -1.46 3.02 -0.38
H 3.16 -2.11 0.19
H 3.33 -0.78 -0.97
C -0.92 2.02 -1.18
C -1.14 0.68 -0.87
C -1.90 0.35 0.25
H -1.30 4.06 -0.64
C 1.32 -1.17 -0.47
H 1.52 -3.59 0.80
O 0.45 -1.88 0.28
H 2.45 1.02 0.77
C 0.95 -2.79 1.26
H -0.33 2.28 -2.04
C -2.23 2.69 0.73
S 3.07 -0.04 1.31
H -1.00 -1.35 -1.53
H -2.65 3.47 1.35
C -0.50 -0.40 -1.72
H 0.07 -3.21 1.74
H -2.06 -0.69 0.50
C 2.78 -1.14 -0.11
H 1.55 -2.27 2.00
C -2.44 1.35 1.04
H -0.62 -0.15 -2.77
N 0.93 -0.46 -1.45